Distorted molecules: computed positions (Å) and forces (eV/Å, ±0.009); atoms in the order of the SMILES, hydrogens last

## [N-]=[N+]=NCCC1CC1

Energy above the relaxed shape: 5.743 eV

Positions:
N1 1.896 0.538 2.400
N2 1.478 -0.410 1.754
N3 0.918 -1.327 1.453
C4 1.020 -1.519 0.024
C5 -0.215 -0.864 -0.871
C6 -0.175 0.589 -0.540
C7 -0.854 1.203 0.553
C8 -1.279 1.176 -0.736
H9 1.963 -1.241 -0.552
H10 0.863 -2.800 -0.232
H11 -1.088 -1.251 -0.412
H12 -0.191 -1.240 -1.746
H13 0.722 1.039 -1.069
H14 -0.250 2.211 0.821
H15 -1.323 0.645 1.226
H16 -1.288 2.367 -1.305
H17 -2.254 0.844 -1.004

Forces:
N1 -1.447 -4.369 -3.597
N2 6.835 14.184 8.764
N3 -4.589 -8.538 -4.816
C4 -2.034 -5.019 -4.911
C5 2.324 0.866 9.909
C6 10.652 -5.988 -3.710
C7 4.742 5.418 3.669
C8 -11.740 11.476 -7.830
H9 -0.746 -0.073 1.612
H10 0.752 3.649 1.037
H11 -1.096 -0.548 0.519
H12 0.659 -1.672 -6.547
H13 -0.776 -0.253 1.378
H14 -1.912 -2.641 0.226
H15 -1.489 -1.956 3.057
H16 0.123 -3.376 1.442
H17 -0.259 -1.158 -0.206

## CS(=O)(=O)[C@H](C#N)COC(F)(F)F

Energy above the relaxed shape: 0.592 eV

Positions:
C1 -1.111 -1.920 -0.032
S2 -1.691 -0.459 0.759
O3 -3.099 -0.350 0.542
O4 -1.140 -0.380 2.077
C5 -0.943 0.930 -0.159
C6 -1.110 0.751 -1.595
N7 -1.240 0.559 -2.845
C8 0.492 1.207 0.246
O9 1.279 0.103 -0.204
C10 2.601 0.220 0.025
F11 3.187 -0.876 -0.413
F12 3.128 1.270 -0.606
F13 2.876 0.366 1.321
H14 -0.032 -1.970 0.055
H15 -1.588 -2.734 0.511
H16 -1.434 -1.914 -1.070
H17 -1.566 1.763 0.174
H18 0.546 1.289 1.330
H19 0.837 2.125 -0.227

Forces:
C1 -0.004 -0.003 -0.024
S2 -0.020 -0.077 0.016
O3 -0.008 0.009 0.008
O4 -0.003 0.015 -0.002
C5 0.032 -0.005 -0.029
C6 -0.931 -1.334 -8.866
N7 0.923 1.353 8.861
C8 0.036 -0.004 0.027
O9 0.018 -0.006 -0.003
C10 -0.011 -0.008 -0.001
F11 -0.007 0.007 -0.001
F12 -0.004 0.000 -0.002
F13 0.004 0.002 0.008
H14 0.006 0.003 0.004
H15 0.001 0.003 0.005
H16 0.000 0.006 0.015
H17 -0.024 0.027 0.004
H18 -0.008 -0.001 -0.010
H19 0.002 0.011 -0.010